# Computed deprotonation enthalpies (gas phase, 298.15 K, ±0.02 eV)

## CC(=O)CN1CC1c1ccncc1

{"ion_formed": "CC(=O)[CH-]N1CC1c1ccncc1", "atom": "C", "deprotonation_enthalpy_ev": 15.485}
{"ion_formed": "[CH2-]C(=O)CN1CC1c1ccncc1", "atom": "C", "deprotonation_enthalpy_ev": 15.555}

## CC(=O)N1CC1C(C)(C)C

{"ion_formed": "[CH2-]C(=O)N1CC1C(C)(C)C", "atom": "C", "deprotonation_enthalpy_ev": 15.937}

## CC(=O)N1CC1C=O

{"ion_formed": "[CH2-]C(=O)N1CC1C=O", "atom": "C", "deprotonation_enthalpy_ev": 15.524}
{"ion_formed": "CC(=O)N1C[C-]1C=O", "atom": "C", "deprotonation_enthalpy_ev": 15.781}